## Reaction enthalpies from bond strengths, calculated (gas phase, 298.15 K, bond dissociation enthalpies in kJ/mol, ±1.9 kJ/mol)

CCC=NC(C)=O + O -> CC(=O)N=CC(C)O + [H][H]; broken C-H in CCC=NC(C)=O 361.5, O-H in O 496.4; formed C-O in CC(=O)N=CC(C)O 348.4, H-H in [H][H] 435.4; ΔH 857.9 - 783.8 = 74.1 kJ/mol